Conformers (calculated, gas phase, atoms numbered as in the SMILES, hydrogens last, machine-learned potential, ±0.1 kcal/mol):

CS(=O)(=O)[C@H]1CC[C@@H](O)[C@H]2CC[C@H]21

conformer	shape	energy above the lowest (kcal/mol)
1	C1-S2-C5-C6 -59°; C7-C8-O9-H23 -61°	0.00
2	C1-S2-C5-C6 65°; C7-C8-O9-H23 -178°	0.20
3	C1-S2-C5-C6 -179°; C7-C8-O9-H23 -57°	0.23
4	C1-S2-C5-C6 67°; C7-C8-O9-H23 -59°	0.63
5	C1-S2-C5-C6 -180°; C7-C8-O9-H23 52°	1.11

CS(=O)(=O)[C@H]1CC[C@@H](O)c2nc[nH]c21

conformer	shape	energy above the lowest (kcal/mol)
1	C1-S2-C5-C6 -62°; C7-C8-O9-H24 171°; hydrogen bond N13-H···O4 2.22 Å	0.00
2	C1-S2-C5-C6 -64°; C7-C8-O9-H24 156°	1.20
3	C1-S2-C5-C6 67°; C7-C8-O9-H24 164°; hydrogen bond N13-H···O3 2.23 Å	1.87